Relaxed molecules, calculated positions (Å). Atoms in no particular order

H1: at (2.424, -2.295, 0.426)
C2: at (-0.201, 0.283, -0.892)
N3: at (2.245, -1.806, -0.431)
H4: at (-1.523, -1.378, -0.579)
H5: at (-0.761, 2.231, 3.476)
C6: at (1.313, -2.297, -1.271)
C7: at (0.234, -0.169, -2.240)
C8: at (0.989, -1.413, -2.441)
H9: at (-0.364, 0.173, -3.078)
O10: at (0.754, -3.370, -1.144)
C11: at (-1.054, 1.163, 1.634)
C12: at (-1.530, 1.647, 2.975)
H13: at (0.303, 2.794, 1.326)
H14: at (-2.410, 2.281, 2.866)
H15: at (2.579, -0.868, -0.563)
C16: at (0.313, 1.455, -0.345)
H17: at (-2.281, -0.596, 1.634)
C18: at (-1.561, -0.011, 1.078)
C19: at (-1.141, -0.451, -0.172)
H20: at (-1.801, 0.812, 3.618)
O21: at (1.642, -0.144, -2.515)
C22: at (-0.109, 1.886, 0.906)
H23: at (1.055, 2.019, -0.895)
H24: at (0.884, -1.946, -3.378)

Bonds of each atom but hydrogen, with their lengths:
C2: C7 1.487, C16 1.392, C19 1.393
N3: H1 1.003, C6 1.347, H15 1.004
C6: N3 1.347, C8 1.502, O10 1.217
C7: C2 1.487, C8 1.469, H9 1.085, O21 1.435
C8: C6 1.502, C7 1.469, O21 1.429, H24 1.083
O10: C6 1.217
C11: C12 1.503, C18 1.394, C22 1.395
C12: H5 1.088, C11 1.503, H14 1.090, H20 1.088
C16: C2 1.392, C22 1.389, H23 1.082
C18: C11 1.394, H17 1.082, C19 1.390
C19: C2 1.393, H4 1.082, C18 1.390
O21: C7 1.435, C8 1.429
C22: C11 1.395, H13 1.082, C16 1.389

Double bond: C6=O10
Aromatic bonds: C2:C16, C2:C19, C11:C18, C11:C22, C16:C22, C18:C19

SMILES: Cc1ccc([C@H]2O[C@H]2C(N)=O)cc1

Atoms in the order of the SMILES: C12, C11, C18, C19, C2, C7, O21, C8, C6, N3, O10, C16, C22

---

O1: at (-0.191, 2.348, -2.945)
H2: at (0.794, 3.165, -0.932)
H3: at (-0.200, -2.857, -0.213)
H4: at (-0.093, -3.491, 1.447)
H5: at (0.277, -0.407, -0.361)
N6: at (-0.514, 2.054, 0.229)
C7: at (-0.733, 0.938, 0.813)
O8: at (-1.026, -1.318, 2.371)
C9: at (0.551, 2.128, -0.734)
C10: at (0.177, -2.670, 0.792)
C11: at (-0.402, -1.396, 1.340)
O12: at (0.127, 0.342, -2.189)
N13: at (0.131, 1.567, -2.073)
N14: at (-0.143, -0.277, 0.550)
H15: at (-1.454, 0.906, 1.620)
H16: at (1.437, 1.557, -0.451)
H17: at (1.262, -2.590, 0.734)

Bonds of each atom but hydrogen, with their lengths:
O1: N13 1.214
N6: C7 1.278, C9 1.438
C7: N6 1.278, N14 1.376, H15 1.083
O8: C11 1.208
C9: H2 1.083, N6 1.438, N13 1.511, H16 1.091
C10: H3 1.090, H4 1.084, C11 1.503, H17 1.089
C11: O8 1.208, C10 1.503, N14 1.394
O12: N13 1.230
N13: O1 1.214, C9 1.511, O12 1.230
N14: H5 1.012, C7 1.376, C11 1.394

Double bonds: O1=N13, N6=C7, O8=C11

C7=N6 Z: N14 and C9 on the same side

SMILES: CC(=O)N/C=N\C[N+](=O)[O-]

Atoms in the order of the SMILES: C10, C11, O8, N14, C7, N6, C9, N13, O1, O12

---

C1: at (3.484, -2.731, -0.867)
H2: at (-1.813, -0.929, 1.626)
P3: at (-2.494, 1.042, 0.373)
H4: at (4.024, -2.085, -1.547)
C5: at (0.046, 0.493, -0.719)
C6: at (-1.827, 2.720, 0.687)
H7: at (-1.746, -0.470, -1.369)
C8: at (-1.409, 0.515, -1.053)
H9: at (-2.267, 0.412, 2.682)
C10: at (1.665, -1.118, -0.764)
H11: at (-0.742, 2.727, 0.782)
C12: at (2.284, -2.379, -0.393)
H13: at (-1.587, 1.238, -1.848)
H14: at (-2.276, 3.093, 1.608)
C15: at (-1.722, 0.145, 1.777)
N16: at (0.515, -0.785, -0.318)
O17: at (0.753, 1.479, -0.701)
H18: at (1.731, -3.013, 0.286)
H19: at (-2.118, 3.387, -0.123)
H20: at (-0.669, 0.391, 1.912)
H21: at (2.220, -0.463, -1.440)
H22: at (3.951, -3.664, -0.590)

Bonds of each atom but hydrogen, with their lengths:
C1: H4 1.082, C12 1.337, H22 1.079
P3: C6 1.833, C8 1.868, C15 1.836
C5: C8 1.493, N16 1.419, O17 1.213
C6: P3 1.833, H11 1.089, H14 1.090, H19 1.089
C8: P3 1.868, C5 1.493, H7 1.088, H13 1.089
C10: C12 1.453, N16 1.278, H21 1.093
C12: C1 1.337, C10 1.453, H18 1.081
C15: H2 1.088, P3 1.836, H9 1.090, H20 1.090
N16: C5 1.419, C10 1.278
O17: C5 1.213

Double bonds: C1=C12, C5=O17, C10=N16

C10=N16 E: C12 and C5 on opposite sides

SMILES: C=C/C=N/C(=O)CP(C)C

Atoms in the order of the SMILES: C1, C12, C10, N16, C5, O17, C8, P3, C6, C15

---

O1: at (-1.533, 2.168, 2.390)
C2: at (0.490, -0.481, -0.265)
C3: at (-0.892, 0.203, 1.254)
C4: at (-1.692, 0.992, 2.230)
O5: at (2.338, 0.314, -1.632)
O6: at (-0.240, -1.529, 0.171)
H7: at (0.574, 0.622, -2.773)
H8: at (-2.562, -0.637, 2.625)
H9: at (1.935, -1.745, -1.276)
H10: at (1.794, -0.559, -3.494)
C11: at (1.382, -0.080, -2.616)
H12: at (0.529, 1.644, 0.278)
N13: at (-1.117, -1.081, 1.136)
C14: at (0.131, 0.653, 0.385)
O15: at (-2.605, 0.287, 2.912)
C16: at (1.471, -0.768, -1.322)

Bonds of each atom but hydrogen, with their lengths:
O1: C4 1.197
C2: O6 1.350, C14 1.355, C16 1.470
C3: C4 1.488, N13 1.309, C14 1.416
C4: O1 1.197, C3 1.488, O15 1.340
O5: C11 1.427, C16 1.421
O6: C2 1.350, N13 1.379
C11: O5 1.427, H7 1.082, H10 1.082, C16 1.468
N13: C3 1.309, O6 1.379
C14: C2 1.355, C3 1.416, H12 1.073
O15: C4 1.340, H8 0.969
C16: C2 1.470, O5 1.421, H9 1.083, C11 1.468

Double bond: O1=C4
Aromatic bonds: C2:O6, C2:C14, C3:N13, C3:C14, O6:N13

SMILES: O=C(O)c1cc([C@H]2CO2)on1

Atoms in the order of the SMILES: O1, C4, O15, C3, C14, C2, C16, C11, O5, O6, N13